Heats of reaction (calculated, gas phase, 298.15 K, ±0.9 kcal/mol)

reaction: type, reaction enthalpy (kcal/mol), Gibbs energy of reaction (kcal/mol), log10 K
CC(=O)Oc1cccc2cc(C(N)=O)[nH]c12 + nitric acid (O[N+](=O)[O-]) -> CC(=O)Oc1cc([N+](=O)[O-])cc2cc(C(N)=O)[nH]c12 + water (O): nitration of the aromatic ring with nitric acid, -31.7, -29.7, 21.8
CC(=O)Oc1cccc2cc(C(N)=O)[nH]c12 + chlorine (ClCl) -> CC(=O)Oc1ccc(Cl)c2cc(C(N)=O)[nH]c12 + hydrogen chloride (Cl): chlorination of the aromatic ring, -30.2, -29.1, 21.3
CC(=O)Oc1cccc2cc(C(N)=O)[nH]c12 + water (O) -> CC(=O)Oc1cccc2cc(C(=O)O)[nH]c12 + ammonia (N): hydrolysis of the C(=O)-N bond, 0.9, 1.9, -1.4
CC(=O)Oc1cccc2cc(C(N)=O)[nH]c12 + methane (C) -> ethane (CC) + NC(=O)c1cc2cccc(OC=O)c2[nH]1: exchange of groups with methane, 10.3, 10.0, -7.3
CC(=O)Oc1cccc2cc(C(N)=O)[nH]c12 + chlorine (ClCl) -> NC(=O)c1cc2cccc(OC(=O)CCl)c2[nH]1 + hydrogen chloride (Cl): chlorination of a saturated carbon, -23.1, -21.4, 15.7
CC(=O)Oc1cccc2cc(C(N)=O)[nH]c12 + nitric acid (O[N+](=O)[O-]) -> CC(=O)Oc1c([N+](=O)[O-])ccc2cc(C(N)=O)[nH]c12 + water (O): nitration of the aromatic ring with nitric acid, -27.7, -25.3, 18.6
CC(=O)Oc1cccc2cc(C(N)=O)[nH]c12 + methane (C) -> CC(=O)Oc1cccc2cc(C)[nH]c12 + formamide (NC=O): exchange of groups with methane, 8.7, 6.9, -5.0
CC(=O)Oc1cccc2cc(C)[nH]c12 + chlorine (ClCl) -> Cc1cc2cccc(OC(=O)CCl)c2[nH]1 + hydrogen chloride (Cl): chlorination of a saturated carbon, -22.4, -21.5, 15.8
CC(=O)Oc1cccc2cc(C)[nH]c12 + methane (C) -> ethane (CC) + Cc1cc2cccc(OC=O)c2[nH]1: exchange of groups with methane, 11.5, 11.3, -8.3
CC(=O)Oc1cccc2cc(C)[nH]c12 + chlorine (ClCl) -> CC(=O)Oc1ccc(Cl)c2cc(C)[nH]c12 + hydrogen chloride (Cl): chlorination of the aromatic ring, -28.6, -28.0, 20.6
CC(=O)Oc1cccc2cc(C)[nH]c12 + chlorine (ClCl) -> CC(=O)Oc1cccc2cc(CCl)[nH]c12 + hydrogen chloride (Cl): chlorination of a saturated carbon, -26.3, -25.8, 18.9
CC(=O)Oc1cccc2cc(C)[nH]c12 + water (O) -> acetic acid (CC(=O)O) + Cc1cc2cccc(O)c2[nH]1: hydrolysis of the C(=O)-O bond, -1.3, -3.0, 2.2
CC(=O)Oc1cccc2cc(C)[nH]c12 + chlorine (ClCl) -> CC(=O)Oc1cc(Cl)cc2cc(C)[nH]c12 + hydrogen chloride (Cl): chlorination of the aromatic ring, -29.1, -28.7, 21.0
CC(=O)Oc1cccc2cc(C)[nH]c12 + nitric acid (O[N+](=O)[O-]) -> CC(=O)Oc1cc([N+](=O)[O-])cc2cc(C)[nH]c12 + water (O): nitration of the aromatic ring with nitric acid, -30.8, -29.3, 21.5
CC(=O)Oc1cccc2cc(C)[nH]c12 + nitric acid (O[N+](=O)[O-]) -> CC(=O)Oc1ccc([N+](=O)[O-])c2cc(C)[nH]c12 + water (O): nitration of the aromatic ring with nitric acid, -31.6, -30.0, 22.0
CC(=O)Oc1cccc2cc(C=O)[nH]c12 + hydrogen peroxide (OO) -> CC(=O)Oc1cccc2cc(C(=O)O)[nH]c12 + water (O): oxidation of the C(=O)-H group with hydrogen peroxide, -86.8, -85.3, 62.5
CC(=O)Oc1cccc2cc(C=O)[nH]c12 + water (O) -> CC(=O)Oc1cccc2cc(C(O)O)[nH]c12: hydration of the carbonyl group, -2.6, 8.8, -6.4
CC(=O)Oc1cccc2cc(C=O)[nH]c12 + hydrogen ([H][H]) -> CC(=O)Oc1cccc2cc(CO)[nH]c12: hydrogenation of the C=O bond, -13.7, -5.2, 3.8
CC(=O)Oc1cccc2cc(C=O)[nH]c12 + methane (C) -> formaldehyde (C=O) + CC(=O)Oc1cccc2cc(C)[nH]c12: exchange of groups with methane, 12.4, 11.0, -8.0
CC(=O)Oc1cccc2cc(C=O)[nH]c12 + hydrogen cyanide (C#N) -> CC(=O)Oc1cccc2cc(C(O)C#N)[nH]c12: addition of hydrogen cyanide to the carbonyl group, -8.5, 2.8, -2.1
CC(=O)Oc1cccc2cc(C=O)[nH]c12 + chlorine (ClCl) -> CC(=O)Oc1cc(Cl)cc2cc(C=O)[nH]c12 + hydrogen chloride (Cl): chlorination of the aromatic ring, -28.4, -27.9, 20.5
CC(=O)Oc1cccc2cc(C=O)[nH]c12 + hydroxylamine (NO) -> CC(=O)Oc1cccc2cc(C=NO)[nH]c12 + water (O): oxime formation, -12.5, -10.8, 7.9
CC(=O)Oc1cccc2cc(C=O)[nH]c12 + nitric acid (O[N+](=O)[O-]) -> CC(=O)Oc1cccc2c([N+](=O)[O-])c(C=O)[nH]c12 + water (O): nitration of the aromatic ring with nitric acid, -28.0, -26.2, 19.2
CC(=O)Oc1cccc2cc(CO)[nH]c12 + nitric acid (O[N+](=O)[O-]) -> CC(=O)Oc1c([N+](=O)[O-])ccc2cc(CO)[nH]c12 + water (O): nitration of the aromatic ring with nitric acid, -27.8, -25.9, 19.0
CC(=O)Oc1cccc2cc(CO)[nH]c12 + chlorine (ClCl) -> CC(=O)Oc1ccc(Cl)c2cc(CO)[nH]c12 + hydrogen chloride (Cl): chlorination of the aromatic ring, -29.0, -28.7, 21.1
CC(=O)Oc1cccc2cc(CO)[nH]c12 -> CC(=O)Oc1cccc2cc(C=O)[nH]c12 + hydrogen ([H][H]): loss of hydrogen from the alcohol, 13.7, 5.2, -3.8
CC(=O)Oc1cccc2cc(CO)[nH]c12 + chlorine (ClCl) -> O=C(CCl)Oc1cccc2cc(CO)[nH]c12 + hydrogen chloride (Cl): chlorination of a saturated carbon, -21.9, -20.9, 15.3
CC(=O)Oc1cccc2cc(CO)[nH]c12 + chlorine (ClCl) -> CC(=O)Oc1cccc2cc(C(O)Cl)[nH]c12 + hydrogen chloride (Cl): chlorination of a saturated carbon, -32.0, -31.0, 22.7
CC(=O)Oc1cccc2cc(CO)[nH]c12 + chlorine (ClCl) -> CC(=O)Oc1c(Cl)ccc2cc(CO)[nH]c12 + hydrogen chloride (Cl): chlorination of the aromatic ring, -27.9, -27.4, 20.1
CC(=O)Oc1cccc2cc(CO)[nH]c12 + methane (C) -> CC(=O)Oc1cccc2cc(C)[nH]c12 + methanol (CO): exchange of groups with methane, 4.4, 2.4, -1.8
CC(=O)Oc1cccc2cc(CO)[nH]c12 + nitric acid (O[N+](=O)[O-]) -> CC(=O)Oc1ccc([N+](=O)[O-])c2cc(CO)[nH]c12 + water (O): nitration of the aromatic ring with nitric acid, -30.7, -29.3, 21.5
CC(=O)Oc1cccc2cc(Cl)[nH]c12 + nitric acid (O[N+](=O)[O-]) -> CC(=O)Oc1c([N+](=O)[O-])ccc2cc(Cl)[nH]c12 + water (O): nitration of the aromatic ring with nitric acid, -26.6, -25.0, 18.3
CC(=O)Oc1cccc2cc(Cl)[nH]c12 + nitric acid (O[N+](=O)[O-]) -> CC(=O)Oc1cc([N+](=O)[O-])cc2cc(Cl)[nH]c12 + water (O): nitration of the aromatic ring with nitric acid, -29.8, -28.3, 20.8
CC(=O)Oc1cccc2cc(Cl)[nH]c12 + chlorine (ClCl) -> CC(=O)Oc1ccc(Cl)c2cc(Cl)[nH]c12 + hydrogen chloride (Cl): chlorination of the aromatic ring, -28.1, -27.6, 20.2
CC(=O)Oc1cccc2cc(Cl)[nH]c12 + chlorine (ClCl) -> CC(=O)Oc1c(Cl)ccc2cc(Cl)[nH]c12 + hydrogen chloride (Cl): chlorination of the aromatic ring, -27.4, -26.9, 19.7
CC(=O)Oc1cccc2cc(Cl)[nH]c12 + methane (C) -> ethane (CC) + O=COc1cccc2cc(Cl)[nH]c12: exchange of groups with methane, 11.6, 11.4, -8.4
CC(=O)Oc1cccc2cc(Cl)[nH]c12 + chlorine (ClCl) -> O=C(CCl)Oc1cccc2cc(Cl)[nH]c12 + hydrogen chloride (Cl): chlorination of a saturated carbon, -22.1, -21.2, 15.5
CC(=O)Oc1cccc2cc(Cl)[nH]c12 + water (O) -> acetic acid (CC(=O)O) + Oc1cccc2cc(Cl)[nH]c12: hydrolysis of the C(=O)-O bond, -1.5, -3.2, 2.3
CC(=O)Oc1cccc2cc(N)[nH]c12 + chlorine (ClCl) -> CC(=O)Oc1ccc(Cl)c2cc(N)[nH]c12 + hydrogen chloride (Cl): chlorination of the aromatic ring, -29.6, -29.3, 21.5
CC(=O)Oc1cccc2cc(N)[nH]c12 + chlorine (ClCl) -> Nc1cc2cccc(OC(=O)CCl)c2[nH]1 + hydrogen chloride (Cl): chlorination of a saturated carbon, -22.9, -21.8, 16.0
CC(=O)Oc1cccc2cc(N)[nH]c12 + chlorine (ClCl) -> CC(=O)Oc1cc(Cl)cc2cc(N)[nH]c12 + hydrogen chloride (Cl): chlorination of the aromatic ring, -28.7, -28.4, 20.8
CC(=O)Oc1cccc2cc(N)[nH]c12 + nitric acid (O[N+](=O)[O-]) -> CC(=O)Oc1cc([N+](=O)[O-])cc2cc(N)[nH]c12 + water (O): nitration of the aromatic ring with nitric acid, -31.8, -30.5, 22.4
CC(=O)Oc1cccc2cc(N)[nH]c12 + nitric acid (O[N+](=O)[O-]) -> CC(=O)Oc1c([N+](=O)[O-])ccc2cc(N)[nH]c12 + water (O): nitration of the aromatic ring with nitric acid, -27.7, -26.1, 19.1
CC(=O)Oc1cccc2cc(N)[nH]c12 + water (O) -> acetic acid (CC(=O)O) + Nc1cc2cccc(O)c2[nH]1: hydrolysis of the C(=O)-O bond, -0.7, -2.5, 1.8
CC(=O)Oc1cccc2cc(N)[nH]c12 + methane (C) -> ethane (CC) + Nc1cc2cccc(OC=O)c2[nH]1: exchange of groups with methane, 10.1, 10.0, -7.3